## Conformers, calculated (gas phase, atoms numbered as in the SMILES, hydrogens last, machine-learned potential, ±0.1 kcal/mol)

### CC(C)c1cc(-c2ccc(F)cc2)n[nH]1

conformer: shape | energy above the lowest (kcal/mol)
- 1: C1-C2-C4-C5 62°; C5-C6-C7-C8 -180° | 0.00
- 2: C1-C2-C4-C5 -118°; C5-C6-C7-C8 180° | 0.12

### Nc1ccc(NCNC(=O)[C@@H]2C[C@@H]3CCCC[C@@H]3S2)cc1Cl

- 1: H23-N1-C2-C3 30°; C4-C5-N6-C7 44°; C5-N6-C7-N8 55°; N6-C7-N8-C9 63°; C7-N8-C9-O10 11°; C12 on C13 axial; S19 on C18 equatorial | 0.00
- 2: H23-N1-C2-C3 -159°; C4-C5-N6-C7 49°; C5-N6-C7-N8 52°; N6-C7-N8-C9 57°; C7-N8-C9-O10 9°; C12 on C13 axial; S19 on C18 equatorial | 0.49
- 3: H23-N1-C2-C3 -161°; C4-C5-N6-C7 43°; C5-N6-C7-N8 55°; N6-C7-N8-C9 63°; C7-N8-C9-O10 11°; C12 on C13 axial; S19 on C18 equatorial | 0.62
- 4: H23-N1-C2-C3 -159°; C4-C5-N6-C7 28°; C5-N6-C7-N8 60°; N6-C7-N8-C9 66°; C7-N8-C9-O10 5°; C12 on C13 equatorial; S19 on C18 axial | 0.73
- 5: H23-N1-C2-C3 160°; C4-C5-N6-C7 -56°; C5-N6-C7-N8 -52°; N6-C7-N8-C9 -57°; C7-N8-C9-O10 -10°; C12 on C13 axial; S19 on C18 equatorial | 4.58

### Nc1ccc(NCNC(=O)[C@@H]2C[C@H]3CCCC[C@H]3S2)cc1Cl

- 1: H23-N1-C2-C3 159°; C4-C5-N6-C7 37°; C5-N6-C7-N8 49°; N6-C7-N8-C9 57°; C7-N8-C9-O10 12°; C12 on C13 axial; S19 on C18 equatorial | 0.00
- 2: H23-N1-C2-C3 -30°; C4-C5-N6-C7 -155°; C5-N6-C7-N8 52°; N6-C7-N8-C9 56°; C7-N8-C9-O10 11° | 2.39
- 3: H23-N1-C2-C3 160°; C4-C5-N6-C7 -58°; C5-N6-C7-N8 -55°; N6-C7-N8-C9 -59°; C7-N8-C9-O10 -8°; C12 on C13 equatorial; S19 on C18 axial | 4.07
- 4: H23-N1-C2-C3 -30°; C4-C5-N6-C7 153°; C5-N6-C7-N8 -57°; N6-C7-N8-C9 116°; C7-N8-C9-O10 9° | 4.88
- 5: H23-N1-C2-C3 160°; C4-C5-N6-C7 -145°; C5-N6-C7-N8 51°; N6-C7-N8-C9 56°; C7-N8-C9-O10 15°; C12 on C13 equatorial; S19 on C18 axial | 5.19

### CC(=O)[C@@H](CO)CC(=O)n1nnc(OC(F)(F)F)n1

- 1: C1-C2-C4-C5 179°; C2-C4-C5-O6 64°; C4-C5-O6-H26 -71°; C2-C4-C7-C8 -60°; C4-C7-C8-O9 73°; hydrogen bond O6-H···O3 2.16 Å | 0.00
- 2: C1-C2-C4-C5 105°; C2-C4-C5-O6 67°; C4-C5-O6-H26 -47°; C2-C4-C7-C8 62°; C4-C7-C8-O9 -3°; hydrogen bond O6-H···O3 2.13 Å | 0.07
- 3: C1-C2-C4-C5 102°; C2-C4-C5-O6 -61°; C4-C5-O6-H26 173°; C2-C4-C7-C8 64°; C4-C7-C8-O9 0° | 0.86
- 4: C1-C2-C4-C5 157°; C2-C4-C5-O6 68°; C4-C5-O6-H26 -65°; C2-C4-C7-C8 164°; C4-C7-C8-O9 -9°; hydrogen bond O6-H···O3 2.11 Å | 0.96
- 5: C1-C2-C4-C5 95°; C2-C4-C5-O6 -174°; C4-C5-O6-H26 -177°; C2-C4-C7-C8 65°; C4-C7-C8-O9 1° | 0.99

### CSc1nc(S)c(OCC[C@@H](O)NC(C)=O)o1

- 1: C1-S2-C3-N4 3°; N4-C5-S6-H21 78°; C5-C7-O8-C9 114°; C7-O8-C9-C10 -71°; O8-C9-C10-C11 121°; hydrogen bond O12-H···O16 2.05 Å | 0.00
- 2: C1-S2-C3-N4 1°; N4-C5-S6-H21 67°; C5-C7-O8-C9 118°; C7-O8-C9-C10 -165°; O8-C9-C10-C11 68°; hydrogen bond O12-H···O16 2.17 Å | 0.20
- 3: C1-S2-C3-N4 0°; N4-C5-S6-H21 -62°; C5-C7-O8-C9 -120°; C7-O8-C9-C10 170°; O8-C9-C10-C11 176°; hydrogen bond O12-H···O16 2.17 Å | 0.98
- 4: C1-S2-C3-N4 -1°; N4-C5-S6-H21 79°; C5-C7-O8-C9 -31°; C7-O8-C9-C10 -162°; O8-C9-C10-C11 58° | 2.52
- 5: C1-S2-C3-N4 1°; N4-C5-S6-H21 75°; C5-C7-O8-C9 0°; C7-O8-C9-C10 178°; O8-C9-C10-C11 68°; hydrogen bond O12-H···O16 2.01 Å | 3.03

### CC(C)C/N=C\CN(C)C

- 1: C1-C2-C4-N5 62°; C2-C4-N5-C6 -170°; N5-C6-C7-N8 -169°; C6-C7-N8-C9 71° | 0.00
- 2: C1-C2-C4-N5 -66°; C2-C4-N5-C6 119°; N5-C6-C7-N8 -155°; C6-C7-N8-C9 70° | 0.05
- 3: C1-C2-C4-N5 64°; C2-C4-N5-C6 -132°; N5-C6-C7-N8 167°; C6-C7-N8-C9 -71° | 0.16
- 4: C1-C2-C4-N5 -66°; C2-C4-N5-C6 115°; N5-C6-C7-N8 166°; C6-C7-N8-C9 167° | 0.21